## Calculated electron affinities of radicals (gas phase, 298.15 K, machine-learned potential, ±0.02 eV)

radical: anion; electron affinity (eV)
[O]Cc1csc([N+](=O)[O-])n1: O=[N+]([O-])c1nc(C[O-])cs1; 2.713